Calculated heats of reaction (gas phase, 298.15 K, ±0.03 eV)

reaction,type,heat of reaction (eV),ΔG (eV)
O=CC1CCN(C=O)C(=O)C1 + NO = O=CN1CCC(C=NO)CC1=O + O,oxime formation,-0.578,-0.516
CC(=O)CC(=O)c1cccc(CO)c1 + O = CC(=O)CC(O)(O)c1cccc(CO)c1,hydration of the carbonyl group,-0.264,0.249
CP(C)(=O)c1cccc(S)c1 + ClCl = CP(=O)(CCl)c1cccc(S)c1 + Cl,chlorination of a saturated carbon,-1.050,-1.020
CC(NS(=O)(=O)C1CCCCC1)c1nn[nH]n1 + ClCl = CC(NS(=O)(=O)C1CCCC(Cl)C1)c1nn[nH]n1 + Cl,chlorination of a saturated carbon,-1.326,-1.293
CC(=O)Oc1cccc(NCc2ccccc2)c1 + ClCl = CC(=O)Oc1cccc(NC(Cl)c2ccccc2)c1 + Cl,chlorination of a saturated carbon,-1.399,-1.383
CN(C)N1CCC(C(C)(C)C)CC1 + ClCl = CN(C)N1CCC(C(C)(C)C)CC1Cl + Cl,chlorination of a saturated carbon,-1.582,-1.554
C=Cc1ccc2[nH]c(C(=O)OC3CCCN3)nc2c1C(F)(F)F + ClCl = C=Cc1ccc2[nH]c(C(=O)OC3(Cl)CCCN3)nc2c1C(F)(F)F + Cl,chlorination of a saturated carbon,-1.191,-1.150
NC(=O)COC(=O)CF + ClCl = NC(=O)COC(=O)C(F)Cl + Cl,chlorination of a saturated carbon,-1.149,-1.110